Tautomers (calculated, isolated molecules, 298.15 K, from a machine-learned potential, ±1.7 kJ/mol)

{"tautomer_a": "CC(O)=CC1COC1=O", "tautomer_b": "CC(=O)CC1COC1=O", "delta_h_a_to_b_kj_per_mol": -36.4, "delta_g_a_to_b_kj_per_mol": -41.2}
{"tautomer_a": "CC(O)=CC1=C(O)OC1", "tautomer_b": "CC(=O)CC1COC1=O", "delta_h_a_to_b_kj_per_mol": -150.9, "delta_g_a_to_b_kj_per_mol": -153.1}
{"tautomer_a": "C=C(O)CC1=C(O)OC1", "tautomer_b": "CC(=O)CC1COC1=O", "delta_h_a_to_b_kj_per_mol": -180.4, "delta_g_a_to_b_kj_per_mol": -184.6}
{"tautomer_a": "CC(=O)CC1=C(O)OC1", "tautomer_b": "CC(=O)CC1COC1=O", "delta_h_a_to_b_kj_per_mol": -117.4, "delta_g_a_to_b_kj_per_mol": -118.3}